Bond strengths, calculated (gas phase, 298.15 K, some bonds left out, from a machine-learned potential, ±0.5 kcal/mol)

CC(=O)Oc1cnccc1O

bond,radicals formed,bond dissociation enthalpy (kcal/mol)
C-H,CC(=O)Oc1cnc[c]c1O + hydrogen atom ([H]),115.1
C-O,CC(=O)Oc1[c]ccnc1 + hydroxyl radical ([OH]),114.5
C-H,CC(=O)Oc1cn[c]cc1O + hydrogen atom ([H]),108.6
C-H,CC(=O)Oc1[c]nccc1O + hydrogen atom ([H]),107.6
C-O,CC([O])=O + Oc1[c]cncc1,101.2
C-H,[CH2]C(=O)Oc1cnccc1O + hydrogen atom ([H]),98.5
C-C,methyl radical ([CH3]) + O=[C]Oc1cnccc1O,95.5
O-H,CC(=O)Oc1cnccc1[O] + hydrogen atom ([H]),94.2
C-O,acetyl radical (C[C]=O) + [O]c1cnccc1O,70.8

COC(=O)CNC(=O)NCC(=O)O

bond,radicals formed,bond dissociation enthalpy (kcal/mol)
C-O,COC(=O)CNC(=O)NC[C]=O + hydroxyl radical ([OH]),109.6
N-H,COC(=O)C[N]C(=O)NCC(=O)O + hydrogen atom ([H]),106.6
N-H,COC(=O)CNC(=O)[N]CC(=O)O + hydrogen atom ([H]),103.3
C-O,methoxy radical (C[O]) + O=[C]CNC(=O)NCC(=O)O,100.9
C-H,[CH2]OC(=O)CNC(=O)NCC(=O)O + hydrogen atom ([H]),99.9
C-N,COC(=O)C[NH] + O=[C]NCC(=O)O,95.1
C-N,COC(=O)CN[C]=O + [NH]CC(=O)O,94.8
C-O,methyl radical ([CH3]) + [O]C(=O)CNC(=O)NCC(=O)O,89.0
C-N,[CH2]C(=O)OC + [NH]C(=O)NCC(=O)O,87.6
C-C,CO[C]=O + [CH2]NC(=O)NCC(=O)O,87.4
C-N,COC(=O)CNC([NH])=O + [CH2]C(=O)O,87.1
C-C,[CH2]NC(=O)NCC(=O)OC + O=[C]O,86.2
C-H,COC(=O)CNC(=O)N[CH]C(=O)O + hydrogen atom ([H]),85.0
C-H,COC(=O)[CH]NC(=O)NCC(=O)O + hydrogen atom ([H]),83.8

CC(C)CNCO

bond,radicals formed,bond dissociation enthalpy (kcal/mol)
O-H,CC(C)CNC[O] + hydrogen atom ([H]),104.7
C-H,[CH2]C(C)CNCO + hydrogen atom ([H]),101.7
C-H,C[C](C)CNCO + hydrogen atom ([H]),96.9
N-H,CC(C)C[N]CO + hydrogen atom ([H]),95.1
C-H,CC(C)CN[CH]O + hydrogen atom ([H]),94.3
C-H,CC(C)[CH]NCO + hydrogen atom ([H]),92.7
C-O,[CH2]NCC(C)C + hydroxyl radical ([OH]),91.0
C-C,methyl radical ([CH3]) + C[CH]CNCO,88.5
C-N,CC(C)C[NH] + [CH2]O,83.9
C-N,[CH2]C(C)C + [NH]CO,83.6
C-C,isopropyl radical (C[CH]C) + [CH2]NCO,79.9

CC(=O)c1cc(F)[nH]n1

bond,radicals formed,bond dissociation enthalpy (kcal/mol)
C-F,CC(=O)c1c[c][nH]n1 + fluorine atom ([F]),128.0
C-H,CC(=O)c1[c]c(F)[nH]n1 + hydrogen atom ([H]),123.6
C-C,acetyl radical (C[C]=O) + Fc1c[c]n[nH]1,103.5
N-H,CC(=O)C1=N[N]C(F)=C1 + hydrogen atom ([H]),103.3
C-H,[CH2]C(=O)c1cc(F)[nH]n1 + hydrogen atom ([H]),95.9
C-C,methyl radical ([CH3]) + O=[C]c1cc(F)[nH]n1,87.9

C=CCC1C=CC=CC1=O

bond,radicals formed,bond dissociation enthalpy (kcal/mol)
C-H,C=CCC1C=CC=[C]C1=O + hydrogen atom ([H]),113.9
C-H,C=CCC1C=[C]C=CC1=O + hydrogen atom ([H]),112.2
C-H,[CH]=CCC1C=CC=CC1=O + hydrogen atom ([H]),111.3
C-H,C=CCC1[C]=CC=CC1=O + hydrogen atom ([H]),110.1
C-H,C=CCC1C=C[C]=CC1=O + hydrogen atom ([H]),110.1
C-H,C=[C]CC1C=CC=CC1=O + hydrogen atom ([H]),108.2
C-C,vinyl radical ([CH]=C) + [CH2]C1C=CC=CC1=O,101.3
C-H,C=C[CH]C1C=CC=CC1=O + hydrogen atom ([H]),86.7
C-H,C=CC[C]1C=CC=CC1=O + hydrogen atom ([H]),66.6
C-C,allyl radical ([CH2]C=C) + O=C1[CH]C=CC=C1,44.0

N#CC(O)(CN)OC(F)(F)F

bond,radicals formed,bond dissociation enthalpy (kcal/mol)
C-F,N#CC(O)(CN)O[C](F)F + fluorine atom ([F]),127.1
C-C,[C]#N + NC[C](O)OC(F)(F)F,110.9
C-O,N#CC([O])(O)CN + F[C](F)F,103.6
N-H,N#CC(O)(C[NH])OC(F)(F)F + hydrogen atom ([H]),103.2
C-H,N#CC(O)([CH]N)OC(F)(F)F + hydrogen atom ([H]),96.3
C-O,N#C[C](CN)OC(F)(F)F + hydroxyl radical ([OH]),94.9
C-N,[CH2]C(O)(C#N)OC(F)(F)F + amino radical ([NH2]),93.4
C-O,N#C[C](O)CN + [O]C(F)(F)F,86.4
C-C,N#C[C](O)OC(F)(F)F + [CH2]N,82.0

C=CCOCC=CCOC

bond,radicals formed,bond dissociation enthalpy (kcal/mol)
C-H,[CH]=CCOCC=CCOC + hydrogen atom ([H]),111.1
C-H,C=CCOC[C]=CCOC + hydrogen atom ([H]),110.0
C-H,C=CCOCC=[C]COC + hydrogen atom ([H]),109.9
C-H,C=[C]COCC=CCOC + hydrogen atom ([H]),108.6
C-C,[CH2]OCC=C + [CH]=CCOC,97.4
C-C,[CH]=CCOCC=C + [CH2]OC,97.2
C-C,vinyl radical ([CH]=C) + [CH2]OCC=CCOC,96.4
C-H,[CH2]OCC=CCOCC=C + hydrogen atom ([H]),95.9
C-O,C=CCOCC=CC[O] + methyl radical ([CH3]),82.9
C-H,C=CCOCC=C[CH]OC + hydrogen atom ([H]),80.6
C-H,C=CCO[CH]C=CCOC + hydrogen atom ([H]),80.3
C-H,C=C[CH]OCC=CCOC + hydrogen atom ([H]),80.1
C-O,C=CC[O] + [CH2]C=CCOC,70.7
C-O,[CH2]C=CCOCC=C + methoxy radical (C[O]),70.3
C-O,allyl radical ([CH2]C=C) + COCC=CC[O],69.7